**Computed bond dissociation enthalpies (gas phase, 298.15 K, from a machine-learned potential, ±0.02 eV)**

**C=CCCC(F)C(C)C**

{"bond": "C-C", "radicals_formed": "vinyl radical, [CH]=C + [CH2]CC(F)C(C)C", "bond_dissociation_enthalpy_ev": 4.353}
{"bond": "C-C", "radicals_formed": "allyl radical, [CH2]C=C + [CH2]C(F)C(C)C", "bond_dissociation_enthalpy_ev": 3.278}
{"bond": "C-C", "radicals_formed": "[CH2]CC=C + CC(C)[CH]F", "bond_dissociation_enthalpy_ev": 3.960}
{"bond": "C-F", "radicals_formed": "C=CCC[CH]C(C)C + fluorine atom, [F]", "bond_dissociation_enthalpy_ev": 4.996}
{"bond": "C-C", "radicals_formed": "C=CCC[CH]F + isopropyl radical, C[CH]C", "bond_dissociation_enthalpy_ev": 3.889}
{"bond": "C-C", "radicals_formed": "C=CCCC(F)[CH]C + methyl radical, [CH3]", "bond_dissociation_enthalpy_ev": 3.842}
{"bond": "C-H", "radicals_formed": "[CH]=CCCC(F)C(C)C + hydrogen atom, [H]", "bond_dissociation_enthalpy_ev": 4.823}
{"bond": "C-H", "radicals_formed": "C=[C]CCC(F)C(C)C + hydrogen atom, [H]", "bond_dissociation_enthalpy_ev": 4.656}
{"bond": "C-H", "radicals_formed": "C=C[CH]CC(F)C(C)C + hydrogen atom, [H]", "bond_dissociation_enthalpy_ev": 3.721}
{"bond": "C-H", "radicals_formed": "C=CC[CH]C(F)C(C)C + hydrogen atom, [H]", "bond_dissociation_enthalpy_ev": 4.324}
{"bond": "C-H", "radicals_formed": "C=CCC[C](F)C(C)C + hydrogen atom, [H]", "bond_dissociation_enthalpy_ev": 4.261}
{"bond": "C-H", "radicals_formed": "C=CCCC(F)[C](C)C + hydrogen atom, [H]", "bond_dissociation_enthalpy_ev": 4.204}
{"bond": "C-H", "radicals_formed": "[CH2]C(C)C(F)CCC=C + hydrogen atom, [H]", "bond_dissociation_enthalpy_ev": 4.413}

**C=C(C=CF)C(C)=O**

{"bond": "C-C", "radicals_formed": "C=[C]C(C)=O + [CH]=CF", "bond_dissociation_enthalpy_ev": 5.013}
{"bond": "C-F", "radicals_formed": "[CH]=CC(=C)C(C)=O + fluorine atom, [F]", "bond_dissociation_enthalpy_ev": 5.396}
{"bond": "C-C", "radicals_formed": "C=[C]C=CF + acetyl radical, C[C]=O", "bond_dissociation_enthalpy_ev": 3.724}
{"bond": "C-C", "radicals_formed": "C=C([C]=O)C=CF + methyl radical, [CH3]", "bond_dissociation_enthalpy_ev": 3.648}
{"bond": "C-H", "radicals_formed": "[CH]=C(C=CF)C(C)=O + hydrogen atom, [H]", "bond_dissociation_enthalpy_ev": 4.843}
{"bond": "C-H", "radicals_formed": "C=C([C]=CF)C(C)=O + hydrogen atom, [H]", "bond_dissociation_enthalpy_ev": 4.535}
{"bond": "C-H", "radicals_formed": "C=C(C=[C]F)C(C)=O + hydrogen atom, [H]", "bond_dissociation_enthalpy_ev": 4.891}
{"bond": "C-H", "radicals_formed": "[CH2]C(=O)C(=C)C=CF + hydrogen atom, [H]", "bond_dissociation_enthalpy_ev": 4.192}

**CC(O)CC[N+](=O)[O-]**

{"bond": "C-C", "radicals_formed": "methyl radical, [CH3] + O=[N+]([O-])CC[CH]O", "bond_dissociation_enthalpy_ev": 3.798}
{"bond": "C-O", "radicals_formed": "C[CH]CC[N+](=O)[O-] + hydroxyl radical, [OH]", "bond_dissociation_enthalpy_ev": 4.184}
{"bond": "C-C", "radicals_formed": "C[CH]O + [CH2]C[N+](=O)[O-]", "bond_dissociation_enthalpy_ev": 3.845}
{"bond": "C-C", "radicals_formed": "[CH2]C(C)O + [CH2][N+](=O)[O-]", "bond_dissociation_enthalpy_ev": 4.000}
{"bond": "C-H", "radicals_formed": "[CH2]C(O)CC[N+](=O)[O-] + hydrogen atom, [H]", "bond_dissociation_enthalpy_ev": 4.443}
{"bond": "C-H", "radicals_formed": "C[C](O)CC[N+](=O)[O-] + hydrogen atom, [H]", "bond_dissociation_enthalpy_ev": 4.101}
{"bond": "O-H", "radicals_formed": "CC([O])CC[N+](=O)[O-] + hydrogen atom, [H]", "bond_dissociation_enthalpy_ev": 4.614}
{"bond": "C-H", "radicals_formed": "CC(O)[CH]C[N+](=O)[O-] + hydrogen atom, [H]", "bond_dissociation_enthalpy_ev": 4.306}
{"bond": "C-H", "radicals_formed": "CC(O)C[CH][N+](=O)[O-] + hydrogen atom, [H]", "bond_dissociation_enthalpy_ev": 4.196}
{"bond": "C-N", "radicals_formed": "[CH2]CC(C)O + O=[N+][O-]", "bond_dissociation_enthalpy_ev": 2.701}

**C#CCOC(C)=O**

{"bond": "C-C", "radicals_formed": "[C]#C + [CH2]OC(C)=O", "bond_dissociation_enthalpy_ev": 5.248}
{"bond": "C-O", "radicals_formed": "C#C[CH2] + CC([O])=O", "bond_dissociation_enthalpy_ev": 3.216}
{"bond": "C-O", "radicals_formed": "C#CC[O] + acetyl radical, C[C]=O", "bond_dissociation_enthalpy_ev": 4.334}
{"bond": "C-C", "radicals_formed": "C#CCO[C]=O + methyl radical, [CH3]", "bond_dissociation_enthalpy_ev": 4.116}
{"bond": "C-H", "radicals_formed": "[C]#CCOC(C)=O + hydrogen atom, [H]", "bond_dissociation_enthalpy_ev": 5.798}
{"bond": "C-H", "radicals_formed": "C#C[CH]OC(C)=O + hydrogen atom, [H]", "bond_dissociation_enthalpy_ev": 3.790}
{"bond": "C-H", "radicals_formed": "C#CCOC([CH2])=O + hydrogen atom, [H]", "bond_dissociation_enthalpy_ev": 4.274}

**C#CC(=S)CSC**

{"bond": "C-C", "radicals_formed": "[C]#C + CSC[C]=S", "bond_dissociation_enthalpy_ev": 5.172}
{"bond": "C-C", "radicals_formed": "C#C[C]=S + [CH2]SC", "bond_dissociation_enthalpy_ev": 3.068}
{"bond": "C-S", "radicals_formed": "C#CC([CH2])=S + C[S]", "bond_dissociation_enthalpy_ev": 2.424}
{"bond": "C-S", "radicals_formed": "C#CC(=S)C[S] + methyl radical, [CH3]", "bond_dissociation_enthalpy_ev": 3.270}
{"bond": "C-H", "radicals_formed": "[C]#CC(=S)CSC + hydrogen atom, [H]", "bond_dissociation_enthalpy_ev": 5.545}
{"bond": "C-H", "radicals_formed": "C#CC(=S)[CH]SC + hydrogen atom, [H]", "bond_dissociation_enthalpy_ev": 3.234}
{"bond": "C-H", "radicals_formed": "C#CC(=S)CS[CH2] + hydrogen atom, [H]", "bond_dissociation_enthalpy_ev": 4.096}

**CSCCCS**

{"bond": "C-S", "radicals_formed": "methyl radical, [CH3] + [S]CCCS", "bond_dissociation_enthalpy_ev": 3.173}
{"bond": "C-S", "radicals_formed": "C[S] + [CH2]CCS", "bond_dissociation_enthalpy_ev": 3.180}
{"bond": "C-C", "radicals_formed": "[CH2]SC + [CH2]CS", "bond_dissociation_enthalpy_ev": 3.529}
{"bond": "C-C", "radicals_formed": "[CH2]CSC + [CH2]S", "bond_dissociation_enthalpy_ev": 3.598}
{"bond": "C-S", "radicals_formed": "[CH2]CCSC + sulfanyl radical, [SH]", "bond_dissociation_enthalpy_ev": 3.268}
{"bond": "C-H", "radicals_formed": "[CH2]SCCCS + hydrogen atom, [H]", "bond_dissociation_enthalpy_ev": 4.051}
{"bond": "C-H", "radicals_formed": "CS[CH]CCS + hydrogen atom, [H]", "bond_dissociation_enthalpy_ev": 4.024}
{"bond": "C-H", "radicals_formed": "CSC[CH]CS + hydrogen atom, [H]", "bond_dissociation_enthalpy_ev": 4.214}
{"bond": "C-H", "radicals_formed": "CSCC[CH]S + hydrogen atom, [H]", "bond_dissociation_enthalpy_ev": 4.107}
{"bond": "S-H", "radicals_formed": "CSCCC[S] + hydrogen atom, [H]", "bond_dissociation_enthalpy_ev": 3.670}

**N#Cc1cscc1C=O**

{"bond": "C-C", "radicals_formed": "[C]#N + O=Cc1[c]csc1", "bond_dissociation_enthalpy_ev": 5.858}
{"bond": "C-C", "radicals_formed": "N#Cc1[c]csc1 + formyl radical, [CH]=O", "bond_dissociation_enthalpy_ev": 4.392}
{"bond": "C-H", "radicals_formed": "N#Cc1[c]scc1C=O + hydrogen atom, [H]", "bond_dissociation_enthalpy_ev": 5.184}
{"bond": "C-H", "radicals_formed": "N#Cc1cs[c]c1C=O + hydrogen atom, [H]", "bond_dissociation_enthalpy_ev": 5.217}
{"bond": "C-H", "radicals_formed": "N#Cc1cscc1[C]=O + hydrogen atom, [H]", "bond_dissociation_enthalpy_ev": 3.980}